# Tautomeric equilibria (computed, gas phase, 298.15 K, ±1 to 3 kJ/mol)

tautomer A	tautomer B	ΔH (A to B) (kJ/mol)	ΔG (A to B) (kJ/mol)
CC(=O)OCC(=NO)C(=N)O	CC(=O)OCC(=NO)C(N)=O	-56.6	-60.1
C=C(O)OCC(=NO)C(N)=O	CC(=O)OCC(=NO)C(N)=O	-100.9	-108.2
CC(=O)OCC(N=O)C(N)=O	CC(=O)OCC(=NO)C(N)=O	-69.7	-68.9
C=C(O)OCC(CCl)N=O	CC(=O)OCC(CCl)=NO	-178.8	-177.4
C=C(O)OCC(CCl)=NO	CC(=O)OCC(CCl)=NO	-109.3	-111.5
CC(=O)OCC(CCl)N=O	CC(=O)OCC(CCl)=NO	-68.0	-67.0
CC(C#N)N=O	CC(C#N)=NO	-75.5	-74.3
CC(C)(C)C(CCO)N=O	CC(C)(C)C(CCO)=NO	-71.3	-69.1
CC(C)(C)C(CCc1ccccc1)N=O	CC(C)(C)C(CCc1ccccc1)=NO	-70.3	-66.9
CC(C)(C)CC(N=O)S(C)(=O)=O	CC(C)(C)CC(=NO)S(C)(=O)=O	-65.8	-62.9
CC(C)(C)CC(C=O)N=O	CC(C)(C)CC(C=O)=NO	-91.6	-87.3
CC(C)(C)CC(=CO)N=O	CC(C)(C)CC(C=O)=NO	-67.1	-67.6
CC(C)(C)CC(CC#N)N=O	CC(C)(C)CC(CC#N)=NO	-75.2	-72.4
CC(C)(C)CCN=O	CC(C)(C)CC=NO	-68.3	-66.7
CC(C)N=O	CC(C)=NO	-74.2	-73.5
CC(C)C(CCC#N)N=O	CC(C)C(CCC#N)=NO	-75.4	-72.7
CC(C)C(CCO)N=O	CC(C)C(CCO)=NO	-80.0	-75.6